Dissociation curves (computed, isolated molecules, molecules kept rigid in the shapes that they have in contact, zero with the same shapes far apart, ±0.004 eV)

**C/N=C(/C)CF and CBr, C···Br**

| distance (Å) | interaction energy (eV) |
| --- | --- |
| 3.15 | -0.118 |
| 3.35 | -0.198 |
| 3.55 | -0.217 |
| 3.75 | -0.206 |
| 3.95 | -0.182 |
| 4.25 | -0.142 |
| 4.55 | -0.107 |
| 5.05 | -0.065 |
| 5.55 | -0.040 |
| 6.55 | -0.017 |
| 7.55 | -0.009 |
| 9.55 | -0.003 |

**CCC(=O)C=O and N, C···N**

| distance (Å) | interaction energy (eV) |
| --- | --- |
| 2.53 | -0.121 |
| 2.73 | -0.191 |
| 2.93 | -0.207 |
| 3.13 | -0.197 |
| 3.33 | -0.176 |
| 3.63 | -0.140 |
| 3.93 | -0.107 |
| 4.43 | -0.067 |
| 4.93 | -0.043 |
| 5.93 | -0.018 |
| 6.93 | -0.009 |
| 8.93 | -0.003 |